# Conformers (calculated, isolated molecules, atoms numbered as in the SMILES, hydrogens last, ±0.4 kJ/mol)

## C=CCS(=O)(=O)NCC(C)(C)C

| conformer | shape | energy above the lowest (kJ/mol) |
| --- | --- | --- |
| 1 | C1-C2-C3-S4 114°; C2-C3-S4-O5 -176°; C3-S4-N7-C8 -65°; S4-N7-C8-C9 -146°; N7-C8-C9-C10 63° | 0.0 |
| 2 | C1-C2-C3-S4 112°; C2-C3-S4-O5 52°; C3-S4-N7-C8 98°; S4-N7-C8-C9 106°; N7-C8-C9-C10 179° | 2.7 |
| 3 | C1-C2-C3-S4 115°; C2-C3-S4-O5 -178°; C3-S4-N7-C8 101°; S4-N7-C8-C9 -170°; N7-C8-C9-C10 180° | 3.7 |
| 4 | C1-C2-C3-S4 -93°; C2-C3-S4-O5 -166°; C3-S4-N7-C8 -65°; S4-N7-C8-C9 -147°; N7-C8-C9-C10 -178° | 6.8 |

## Cc1nc(CO)c[nH]1

| conformer | shape | energy above the lowest (kJ/mol) |
| --- | --- | --- |
| 1 | N3-C4-C5-O6 -53°; C4-C5-O6-H14 44° | 0.0 |
| 2 | N3-C4-C5-O6 -163°; C4-C5-O6-H14 61° | 5.3 |
| 3 | N3-C4-C5-O6 179°; C4-C5-O6-H14 179° | 7.1 |

## C=CNc1ncc2c(n1)N[C@H](S)S2

| conformer | shape | energy above the lowest (kJ/mol) |
| --- | --- | --- |
| 1 | C1-C2-N3-C4 180°; C2-N3-C4-N5 1°; N10-C11-S12-H21 -67° | 0.0 |
| 2 | C1-C2-N3-C4 -180°; C2-N3-C4-N5 -180°; N10-C11-S12-H21 -67° | 0.2 |
| 3 | C1-C2-N3-C4 179°; C2-N3-C4-N5 1°; N10-C11-S12-H21 72° | 4.3 |
| 4 | C1-C2-N3-C4 -179°; C2-N3-C4-N5 180°; N10-C11-S12-H21 72° | 4.6 |
| 5 | C1-C2-N3-C4 180°; C2-N3-C4-N5 0°; N10-C11-S12-H21 -62° | 5.7 |